# Proton affinities (calculated, isolated molecules, 298.15 K, from a machine-learned potential, ±1.8 kJ/mol)

## CN=COC(F)(F)F

| ion formed | atom | proton affinity (kJ/mol) |
| --- | --- | --- |
| C[NH+]=COC(F)(F)F | N | 879.2 |

## CN=CS(C)=O

| ion formed | atom | proton affinity (kJ/mol) |
| --- | --- | --- |
| C[NH+]=CS(C)=O | N | 914.1 |
| CN=CS(C)=[OH+] | O | 899.6 |